# Heats of reaction, calculated (isolated molecules, 298.15 K, ±3 kJ/mol)

reaction: type | heat of reaction (kJ/mol)
C=CC1CCCCC1C(C)C + hydrogen bromide, Br -> CC(C)C1CCCCC1CCBr: addition of hydrogen bromide to the C=C bond | -63.7
C=CC1CCCCC1C(C)C + 1,3-butadiene, C=CC=C -> CC(C)C1CCCCC1C1CC=CCC1: Diels-Alder reaction with 1,3-butadiene | -153.9
C=CC1CCCCC1C(C)C + hydrogen chloride, Cl -> CC(C)C1CCCCC1C(C)Cl: addition of hydrogen chloride to the C=C bond | -69.0
C=CC1CCCCC1C(C)C + chlorine, ClCl -> C=CC1C(Cl)CCCC1C(C)C + hydrogen chloride, Cl: chlorination of a saturated carbon | -132.3